**Computed conformers (gas phase, atoms numbered as in the SMILES, hydrogens last, ±0.1 kcal/mol)**

**C#CC[P@](CS)[C@]1(Cn2ccnc2C(F)F)C[C@@H](F)CCS1**

conformer: shape | ΔE (kcal/mol)
- 1: C2-C3-P4-C5 -73°; C3-P4-C5-S6 155°; P4-C5-S6-H28 178°; C3-P4-C7-C8 -86°; P4-C7-C8-N9 48°; P4 on C7 equatorial; C8 on C7 axial; F19 on C18 axial | 0.00
- 2: C2-C3-P4-C5 -73°; C3-P4-C5-S6 156°; P4-C5-S6-H28 179°; C3-P4-C7-C8 -86°; P4-C7-C8-N9 46°; P4 on C7 equatorial; C8 on C7 axial; F19 on C18 axial | 1.52
- 3: C2-C3-P4-C5 175°; C3-P4-C5-S6 -45°; P4-C5-S6-H28 180°; C3-P4-C7-C8 30°; P4-C7-C8-N9 176°; P4 on C7 axial; C8 on C7 axial; F19 on C18 axial | 2.83
- 4: C2-C3-P4-C5 35°; C3-P4-C5-S6 158°; P4-C5-S6-H28 -45°; C3-P4-C7-C8 168°; P4-C7-C8-N9 174° | 3.30
- 5: C2-C3-P4-C5 44°; C3-P4-C5-S6 176°; P4-C5-S6-H28 85°; C3-P4-C7-C8 -167°; P4-C7-C8-N9 49°; P4 on C7 equatorial; C8 on C7 axial; F19 on C18 axial | 4.37

**C#CC[P@](CS)[C@@]1(Cn2ccnc2C(F)F)C[C@H](F)CCS1**

- 1: C2-C3-P4-C5 41°; C3-P4-C5-S6 63°; P4-C5-S6-H28 -83°; C3-P4-C7-C8 -166°; P4-C7-C8-N9 -51°; P4 on C7 equatorial; C8 on C7 axial; F19 on C18 axial | 0.00
- 2: C2-C3-P4-C5 32°; C3-P4-C5-S6 68°; P4-C5-S6-H28 -80°; C3-P4-C7-C8 -80°; P4-C7-C8-N9 171° | 1.33
- 3: C2-C3-P4-C5 -57°; C3-P4-C5-S6 -40°; P4-C5-S6-H28 -85°; C3-P4-C7-C8 -177°; P4-C7-C8-N9 -51°; P4 on C7 equatorial; C8 on C7 axial; F19 on C18 axial | 1.44
- 4: C2-C3-P4-C5 -60°; C3-P4-C5-S6 -48°; P4-C5-S6-H28 145°; C3-P4-C7-C8 -179°; P4-C7-C8-N9 -43°; P4 on C7 equatorial; C8 on C7 axial; F19 on C18 axial | 2.12
- 5: C2-C3-P4-C5 179°; C3-P4-C5-S6 146°; P4-C5-S6-H28 67°; C3-P4-C7-C8 -99°; P4-C7-C8-N9 73°; P4 on C7 equatorial; C8 on C7 axial; F19 on C18 axial | 4.77

**C#CCS(=O)(=O)c1nc([Si](C)(C)CF)no1**

- 1: C2-C3-S4-O5 173°; C3-S4-C7-N8 38°; N8-C9-Si10-C11 -176°; C9-Si10-C13-F14 -65° | 0.00
- 2: C2-C3-S4-O5 54°; C3-S4-C7-N8 -37°; N8-C9-Si10-C11 -61°; C9-Si10-C13-F14 63° | 0.00
- 3: C2-C3-S4-O5 164°; C3-S4-C7-N8 -123°; N8-C9-Si10-C11 172°; C9-Si10-C13-F14 64° | 0.48
- 4: C2-C3-S4-O5 168°; C3-S4-C7-N8 -131°; N8-C9-Si10-C11 58°; C9-Si10-C13-F14 -180° | 0.73
- 5: C2-C3-S4-O5 -68°; C3-S4-C7-N8 3°; N8-C9-Si10-C11 -54°; C9-Si10-C13-F14 -180° | 1.13

**C#CCS(=O)(=O)c1ncc2c(n1)CC2**

- 1: C2-C3-S4-O5 -173°; C3-S4-C7-N8 -35° | 0.00
- 2: C2-C3-S4-O5 -174°; C3-S4-C7-N8 148° | 0.12
- 3: C2-C3-S4-O5 -67°; C3-S4-C7-N8 0° | 1.32
- 4: C2-C3-S4-O5 66°; C3-S4-C7-N8 -180° | 1.60

**C#CCS(=O)(=O)c1nnnc(C(=O)[C@H]2CCCN[C@@H]2NC)c1Cl**

- 1: C2-C3-S4-O5 169°; C3-S4-C7-N8 -115°; N10-C11-C12-O13 -125°; C11-C12-C14-C15 -94°; N18-C19-N20-C21 69°; C12 on C14 equatorial; N20 on C19 equatorial | 0.00
- 2: C2-C3-S4-O5 -67°; C3-S4-C7-N8 -3°; N10-C11-C12-O13 121°; C11-C12-C14-C15 -153°; N18-C19-N20-C21 59°; C12 on C14 axial; N20 on C19 axial | 0.52
- 3: C2-C3-S4-O5 -69°; C3-S4-C7-N8 2°; N10-C11-C12-O13 -68°; C11-C12-C14-C15 143°; N18-C19-N20-C21 -66°; C12 on C14 equatorial; N20 on C19 equatorial | 1.78
- 4: C2-C3-S4-O5 178°; C3-S4-C7-N8 18°; N10-C11-C12-O13 -87°; C11-C12-C14-C15 -166°; N18-C19-N20-C21 165°; C12 on C14 axial; N20 on C19 axial | 2.71
- 5: C2-C3-S4-O5 178°; C3-S4-C7-N8 17°; N10-C11-C12-O13 -89°; C11-C12-C14-C15 -165°; N18-C19-N20-C21 65°; C12 on C14 axial; N20 on C19 axial | 3.05

**C#CCS[C@H](N[C@@H]1CCOC1)c1ccccc1**

- 1: C2-C3-S4-C5 -67°; C3-S4-C5-N6 77°; S4-C5-N6-C7 84°; C5-N6-C7-C8 -65°; S4-C5-C12-C13 114° | 0.00
- 2: C2-C3-S4-C5 -61°; C3-S4-C5-N6 -59°; S4-C5-N6-C7 176°; C5-N6-C7-C8 -67°; S4-C5-C12-C13 -115° | 0.21
- 3: C2-C3-S4-C5 62°; C3-S4-C5-N6 -171°; S4-C5-N6-C7 175°; C5-N6-C7-C8 -64°; S4-C5-C12-C13 72° | 0.23
- 4: C2-C3-S4-C5 63°; C3-S4-C5-N6 174°; S4-C5-N6-C7 175°; C5-N6-C7-C8 -67°; S4-C5-C12-C13 63° | 1.60
- 5: C2-C3-S4-C5 62°; C3-S4-C5-N6 -174°; S4-C5-N6-C7 94°; C5-N6-C7-C8 -75°; S4-C5-C12-C13 -112° | 1.89